Conformers of C#CCOC(=O)CC=C (computed, isolated molecules, atoms numbered as in the SMILES, hydrogens last, machine-learned potential, ±0.4 kJ/mol)

conformer  shape                                                                    relative energy (kJ/mol)
1          C2-C3-O4-C5 -179°; C3-O4-C5-O6 -1°; O4-C5-C7-C8 168°; C5-C7-C8-C9 -129°  0.00
2          C2-C3-O4-C5 179°; C3-O4-C5-O6 -1°; O4-C5-C7-C8 155°; C5-C7-C8-C9 -130°   0.05
3          C2-C3-O4-C5 180°; C3-O4-C5-O6 1°; O4-C5-C7-C8 59°; C5-C7-C8-C9 119°      0.69